# Heats of reaction (calculated, gas phase, 298.15 K, ±0.03 eV)

reaction: heat of reaction (eV); ΔG (eV); log10 K
- CP(C)C1CC(=O)N1 + chlorine, ClCl ⇌ CP(CCl)C1CC(=O)N1 + hydrogen chloride, Cl: -1.165; -1.132; 19.1
- CS(=O)(=O)c1cccc2cc[nH]c12 + chlorine, ClCl ⇌ CS(=O)(=O)c1ccc(Cl)c2cc[nH]c12 + hydrogen chloride, Cl: -1.291; -1.270; 21.5
- C#Cc1ccncc1C#C + hydrogen, [H][H] ⇌ C#Cc1ccncc1C=C: -1.804; -1.418; 24.0
- O=S(=O)(NCCO)c1cccc(CO)c1 + nitric acid, O[N+](=O)[O-] ⇌ O=[N+]([O-])c1ccc(S(=O)(=O)NCCO)cc1CO + water, O: -1.187; -1.113; 18.8
- CC1CCC(S(C)(=O)=O)CC1 + chlorine, ClCl ⇌ CC1CCC(S(C)(=O)=O)C(Cl)C1 + hydrogen chloride, Cl: -1.283; -1.236; 20.9